Interaction energies, computed (isolated molecules, molecules kept rigid in the shapes that they have in contact, zero with the same shapes far apart, ±0.4 kJ/mol)

**C[C@@H](Cl)CN and CNC, H···N**

distance (Å): energy (kJ/mol)
1.76: -8
1.96: -19
2.16: -22
2.36: -21
2.56: -18
2.86: -13
3.16: -10
3.66: -6
4.16: -3
5.16: -1
6.16: -1
8.16: 0

**ClC(Cl)Cl and [H][H], Cl···H**

2.85: -1
3.05: -3
3.25: -3
3.45: -3
3.65: -3
3.95: -2
4.25: -1
4.75: -1
5.25: 0
6.25: 0
7.25: 0
9.25: 0

**C[P@@H]F and N, P···N**

2.58: -10
2.78: -16
2.98: -17
3.18: -17
3.38: -15
3.68: -12
3.98: -9
4.48: -6
4.98: -4
5.98: -2
6.98: -1
8.98: 0

**CN(C)/C=C/O and CN, H···N**

1.44: -13
1.64: -36
1.84: -41
2.04: -38
2.24: -33
2.54: -25
2.84: -18
3.34: -11
3.84: -7
4.84: -3
5.84: -1
7.84: -1

**C=C[C@@H](C)C#N and c1ccncc1, C···N**

2.82: -14
3.02: -22
3.22: -24
3.42: -22
3.62: -20
3.92: -16
4.22: -13
4.72: -8
5.22: -6
6.22: -3
7.22: -1
9.22: -1

**O/C=C/CCO and FC(F)F, O···C**

2.65: -9
2.85: -19
3.05: -22
3.25: -20
3.45: -18
3.75: -14
4.05: -11
4.55: -7
5.05: -4
6.05: -2
7.05: -1
9.05: 0